Enthalpies of isomers (computed, gas phase, 298.15 K)

C17H29NO3S2 (±1 kcal/mol):

isomer: enthalpy above the lowest of these (kcal/mol)
- CS(=O)(=O)[C@@H]1CCC[C@H]1SC[C@@H]1C[C@@H]2OC[C@H]3CCCN[C@@H]3[C@@H]12: 30.8
- CC[C@@H]1CCOCS[C@@H](C(=O)O[C@H]2CC[C@@H]3CNCS[C@H]3C2)C1: 0.7
- O=S(=O)(N[C@@H]1CC[C@@H]2C[C@@H]3CCC[C@@H]3C[C@H]2OC1)[C@@H]1CCSC1: 0.0

C5H6N4O3 (±0.2 kcal/mol):

- CC(=O)N(/C=N\O)c1nnco1: 0.2
- CC(=O)N(/C=N/O)c1nnco1: 0.0